**Geometry (computed, isolated molecules, Å, at the energy minimum)**

46
C17H22FN3O3
C 1.3755 1.0840 -0.2991
H -3.8717 -3.8973 3.7951
C -0.4527 -2.6327 0.9253
H 0.4605 -1.4291 -1.3859
C 0.9986 1.6407 1.0763
H -1.9224 -4.7474 0.5384
H -1.9928 -1.5599 3.1863
H -3.1870 -2.3319 -0.9413
O -0.3061 -0.3605 1.6890
C 0.6786 0.5693 2.1038
H 1.2552 -1.3885 0.8467
C 2.3996 3.0566 -1.7800
H 2.1417 0.3056 -0.2000
N 4.0758 6.1041 -2.6690
N 3.5504 5.1037 -1.9571
H -3.1619 -1.6558 4.5152
C -2.4723 -3.9055 0.9835
H 1.8232 2.2480 1.4558
H -1.7547 -0.6179 -2.0702
H 1.5940 0.0277 2.3736
F 4.5214 7.1001 -4.6124
C 3.3573 5.0749 -4.7204
C 3.9757 6.0733 -3.9714
H 0.1389 2.2942 0.9283
C 0.1738 -1.2639 0.7127
C 2.8168 4.0468 -3.9936
C 2.9392 4.1020 -2.5934
C -2.5032 -2.2366 3.8683
O -2.4681 -4.1463 2.3575
H -1.7636 -2.7334 4.4956
H -0.2999 -2.9350 1.9591
H -2.1258 -0.1776 -0.3986
H -3.4940 -3.9020 0.5879
H 2.3117 3.2148 -4.4602
O 0.2285 0.5754 -0.9590
C -1.5937 -0.8910 -1.0275
H -4.0157 -2.7780 2.4328
C -0.1151 -0.7807 -0.7096
N -1.8764 -2.6311 0.6419
C -3.3079 -3.2672 3.1062
H 0.2877 1.0345 3.0070
H 0.0739 -3.3586 0.2790
H -1.6299 -3.0153 -1.4285
H 3.3210 5.1298 -5.7971
C -2.1145 -2.2895 -0.7507
C 1.9302 2.1471 -1.1404

Structure: CCOCN1CC[C@H]2O[C@@H](C#Cc3ccc(F)nn3)CCO[C@H]2C1

29
C8H18NOP
H -2.1763 0.8337 0.9191
H 0.5971 -0.8599 -3.1884
H -1.1057 -1.8337 3.2962
H 0.3875 1.7618 -3.3719
C -0.0429 0.5585 2.5848
H 1.2601 -0.7935 0.6567
C -2.0754 -0.1700 1.3324
C 0.2199 -0.6086 0.3712
P 1.7224 0.6657 -1.5955
O -1.5366 1.5163 -1.7227
C -0.5590 -1.8618 2.3530
H -2.4923 -0.8749 0.6117
H 1.6197 -1.7271 -2.0242
H -0.1125 -1.4786 -0.2022
H -0.9992 -2.6411 1.7295
H -2.6784 -0.2155 2.2402
H -0.6242 0.6096 3.5062
H 0.4731 -2.1421 2.5691
H -0.0618 1.5491 2.1301
C -0.6208 -0.5052 1.6538
H 0.9900 0.3256 2.8487
N -0.9712 0.4691 -1.4815
H 2.3656 -0.8445 -3.3510
H 0.1002 1.5573 -0.0420
C 1.2987 1.9688 -2.8120
H 1.1886 2.9227 -2.2988
H 2.1322 2.0553 -3.5090
C 0.1634 0.5973 -0.5610
C 1.5377 -0.8344 -2.6426

Structure: CP(C)[C@H](CC(C)(C)C)N=O